Calculated positions (Å) and forces (eV/Å, ±0.009), distorted molecules. Atoms in the order of the SMILES, hydrogens last

C#C[C@@H]1CC[C@H]([Si](C)(C)C)C1:

Energy above the relaxed shape: 1.45 eV

atom x y z Fx Fy Fz
C1 2.84 0.65 -3.65 0.81 0.73 -1.77
C2 2.53 0.52 -2.49 0.89 -0.06 -3.04
C3 2.18 0.23 -1.18 -2.11 1.73 3.41
C4 1.91 -1.21 -0.81 1.83 -1.16 0.25
C5 1.17 -1.25 0.55 -2.49 1.93 -2.40
C6 0.46 0.23 0.63 -0.26 -1.86 -2.91
Si7 -1.37 0.15 0.93 -0.38 0.22 0.71
C8 -1.99 1.91 0.93 -4.23 -1.58 -3.51
C9 -1.66 -0.65 2.61 -0.03 2.14 1.21
C10 -2.30 -0.82 -0.38 2.01 -1.34 1.27
C11 0.78 0.91 -0.77 1.16 -5.32 0.51
H12 3.21 0.89 -4.70 -0.89 -0.57 2.15
H13 2.90 0.73 -0.50 -0.07 -0.63 -0.15
H14 2.89 -1.73 -0.74 -0.55 0.08 0.03
H15 1.40 -1.71 -1.64 -0.39 0.13 0.29
H16 0.42 -2.06 0.55 0.38 0.33 0.11
H17 1.77 -1.32 1.38 1.53 -0.45 1.59
H18 0.97 0.84 1.30 0.74 0.78 1.63
H19 -1.57 2.48 1.62 2.05 2.53 2.89
H20 -1.95 2.42 -0.08 0.25 -0.63 1.09
H21 -3.13 1.95 1.17 1.78 -0.28 -0.34
H22 -1.34 -1.65 2.61 0.37 -1.51 -0.05
H23 -1.07 -0.14 3.46 -0.87 -0.55 -1.31
H24 -2.73 -0.63 2.91 0.48 -0.03 -0.15
H25 -3.33 -0.94 -0.24 -1.49 -0.11 0.52
H26 -1.84 -1.83 -0.47 -0.34 0.36 0.14
H27 -2.16 -0.39 -1.31 0.27 1.05 -2.00
H28 0.11 0.64 -1.55 -0.81 -0.29 -0.47
H29 0.81 1.90 -0.71 0.34 4.34 0.30

C/C(=C\CN)P(C)C:

Energy above the relaxed shape: 0.37 eV

atom x y z Fx Fy Fz
C1 0.85 0.14 -1.23 0.10 -0.17 0.27
C2 -0.15 -0.19 -0.16 -0.09 -0.78 1.56
C3 -1.47 0.06 -0.26 0.16 -0.09 0.12
C4 -2.19 0.77 -1.37 -0.03 -0.02 0.05
N5 -2.79 2.04 -0.98 -0.05 0.03 -0.01
P6 0.44 -1.09 1.54 -1.26 1.59 -3.05
C7 1.56 0.25 2.05 0.47 -0.10 0.62
C8 1.62 -2.21 0.75 0.50 -0.47 0.45
H9 1.18 -0.76 -1.74 0.01 0.00 -0.01
H10 0.46 0.82 -1.97 -0.03 0.00 0.03
H11 1.74 0.60 -0.79 0.01 0.01 -0.01
H12 -2.10 -0.24 0.58 -0.01 0.02 -0.02
H13 -1.53 0.95 -2.22 0.01 0.01 -0.02
H14 -2.99 0.13 -1.74 0.00 0.01 -0.01
H15 -2.08 2.63 -0.56 0.00 0.00 0.01
H16 -3.48 1.89 -0.25 0.03 -0.01 -0.02
H17 2.31 0.55 1.33 -0.12 -0.13 -0.07
H18 1.00 1.13 2.37 -0.09 -0.09 -0.01
H19 2.06 -0.17 2.92 0.29 0.31 0.16
H20 1.12 -2.98 0.17 -0.09 0.06 0.08
H21 2.11 -2.68 1.60 0.31 -0.30 -0.17
H22 2.39 -1.74 0.13 -0.11 0.13 0.06

C/N=C(/CS)COC:

Energy above the relaxed shape: 0.81 eV

atom x y z Fx Fy Fz
C1 -2.49 -0.02 1.10 -0.01 0.00 -0.03
N2 -2.09 0.15 -0.29 -0.07 0.00 -0.07
C3 -0.85 0.09 -0.57 -0.49 0.14 0.19
C4 -0.43 0.31 -1.99 0.04 -0.04 0.01
S5 0.44 1.90 -2.21 0.01 0.01 -0.01
C6 0.24 -0.13 0.46 -6.00 1.78 3.87
O7 1.30 -0.45 -0.10 9.86 -2.79 -4.13
C8 2.48 -0.67 0.76 -1.76 0.43 -0.03
H9 -2.32 -1.05 1.43 0.01 0.01 0.00
H10 -1.94 0.64 1.77 0.02 0.00 0.00
H11 -3.55 0.19 1.19 0.00 0.00 -0.01
H12 -1.32 0.37 -2.60 -0.01 0.00 -0.01
H13 0.21 -0.49 -2.35 -0.02 0.02 -0.01
H14 1.60 1.49 -1.69 0.00 0.01 0.00
H15 -0.07 -0.92 1.15 -0.61 0.02 0.39
H16 0.37 0.78 1.05 -0.52 0.34 0.38
H17 3.37 -0.96 0.21 -0.44 0.07 -0.48
H18 2.23 -1.45 1.48 0.02 0.03 -0.04
H19 2.68 0.26 1.30 -0.02 -0.04 -0.03